# Geometry and vibrations, calculated (isolated molecules, Å, at the energy minimum)

## CSC(=S)CCc1ccccc1, C10H12S2

24
C10H12S2
C 1.839 1.132 -2.701
S 0.278 1.368 -1.860
C -0.468 -0.178 -1.994
S 0.169 -1.482 -2.744
C -1.800 -0.220 -1.280
C -1.732 -1.101 -0.021
C -0.731 -0.586 0.976
C -1.032 0.521 1.771
C -0.090 1.045 2.648
C 1.172 0.467 2.741
C 1.480 -0.640 1.959
C 0.534 -1.162 1.082
H 2.421 0.368 -2.192
H 2.351 2.091 -2.666
H 1.665 0.828 -3.730
H -2.107 0.791 -1.003
H -2.539 -0.629 -1.969
H -1.471 -2.114 -0.326
H -2.727 -1.131 0.425
H -2.013 0.976 1.702
H -0.340 1.901 3.259
H 1.907 0.873 3.422
H 2.456 -1.099 2.030
H 0.778 -2.019 0.469

Frequencies (harmonic, cm-1): 31, 35, 53, 103, 130, 175, 180, 225, 324, 331, 363, 390, 411, 494, 534, 562, 628, 639, 711, 750, 761, 777, 859, 881, 931, 952, 965, 975, 986, 987, 1004, 1019, 1050, 1062, 1105, 1155, 1173, 1199, 1216, 1237, 1258, 1330, 1347, 1357, 1366, 1371, 1458, 1468, 1480, 1486, 1495, 1533, 1632, 1654, 3036, 3050, 3051, 3100, 3108, 3150, 3157, 3164, 3174, 3185, 3194, 3206
Zero-point energy: 121.8 kcal/mol
Entropy at 298.15 K (vibrations below 60 cm^-1 counted as 60): 462.5 J/(mol K)
Rotational constants (GHz): 1.096, 0.508, 0.460

## FC(F)(F)c1cc(Cl)nc(Br)c1, C6H2BrClF3N

14
C6H2BrClF3N
F 2.164 1.791 0.146
C 1.489 0.979 0.960
F 0.983 1.730 1.944
F 2.361 0.135 1.511
C 0.396 0.246 0.229
C -0.228 0.844 -0.856
C -1.254 0.129 -1.461
Cl -2.061 0.818 -2.819
N -1.666 -1.066 -1.072
C -1.051 -1.605 -0.033
Br -1.648 -3.308 0.508
C -0.010 -1.006 0.666
H 0.067 1.813 -1.224
H 0.459 -1.500 1.501

Frequencies (harmonic, cm-1): 9, 96, 119, 160, 166, 187, 267, 306, 329, 374, 449, 461, 518, 581, 598, 664, 702, 737, 810, 851, 896, 904, 998, 1110, 1167, 1185, 1198, 1215, 1271, 1344, 1401, 1447, 1598, 1638, 3237, 3237
Zero-point energy: 46.1 kcal/mol
Entropy at 298.15 K (vibrations below 60 cm^-1 counted as 60): 436.5 J/(mol K)
Rotational constants (GHz): 0.646, 0.383, 0.251